Isomers (computed, isolated molecules, 298.15 K, from a machine-learned potential, ±0.3 kcal/mol)

C12H16ClN3OS:

{"isomer": "Cc1cc(Cl)cc(/N=N/[C@@H]2SCN[C@H]2CCO)c1", "enthalpy_above_the_lowest_of_these_kcal_per_mol": 1.0}
{"isomer": "Cc1cc(Cl)cc(/N=N/[C@@H]2SCN[C@@H]2CCO)c1", "enthalpy_above_the_lowest_of_these_kcal_per_mol": 0.0}

C11H19NO4S:

{"isomer": "CCO[C@@H]1COC[C@H](OC(=O)NC[C@H]2CS2)C1", "enthalpy_above_the_lowest_of_these_kcal_per_mol": 3.0}
{"isomer": "CCO[C@@H]1COC[C@H](OC(=O)NC[C@@H]2CS2)C1", "enthalpy_above_the_lowest_of_these_kcal_per_mol": 1.9}
{"isomer": "CCO[C@@H]1COC[C@@H](OC(=O)NC[C@@H]2CS2)C1", "enthalpy_above_the_lowest_of_these_kcal_per_mol": 0.7}
{"isomer": "CCO[C@@H]1COC[C@@H](OC(=O)NC[C@H]2CS2)C1", "enthalpy_above_the_lowest_of_these_kcal_per_mol": 0.0}

C11H19N3O4S:

{"isomer": "O=CC1(NS(=O)(=O)[C@@H]2CCN[C@H]3NCOC[C@@H]32)CC1", "enthalpy_above_the_lowest_of_these_kcal_per_mol": 3.1}
{"isomer": "O=CC1(NS(=O)(=O)[C@@H]2CCN[C@@H]3NCOC[C@H]32)CC1", "enthalpy_above_the_lowest_of_these_kcal_per_mol": 1.3}
{"isomer": "O=CC1(NS(=O)(=O)[C@@H]2CCN[C@H]3NCOC[C@H]32)CC1", "enthalpy_above_the_lowest_of_these_kcal_per_mol": 0.3}
{"isomer": "O=CC1(NS(=O)(=O)[C@@H]2CCN[C@@H]3NCOC[C@@H]32)CC1", "enthalpy_above_the_lowest_of_these_kcal_per_mol": 0.0}